Computed positions (Å), relaxed positions (Å), forces (meV/Å, ±9) and work on the way back, half of force times distance (meV), distorted molecules. Atoms in the order of the SMILES, hydrogens last

# C#CCCO[SiH2]c1ccc(C(F)(F)F)cc1

atom x y z x0 y0 z0 Fx Fy Fz work
C1 -0.737 -1.713 -3.409 -0.512 -1.720 -3.283 2879 5077 442 334
C2 -0.179 -0.558 -3.399 -0.136 -0.588 -3.457 -2684 -5208 -626 39
C3 0.372 0.751 -3.684 0.337 0.780 -3.652 -5396 2427 1601 155
C4 0.454 1.607 -2.386 0.385 1.574 -2.357 -3229 -7547 2385 271
O5 -0.883 1.711 -1.768 -0.936 1.767 -1.886 1460 119 -3432 167
Si6 -1.260 2.211 -0.316 -1.284 2.104 -0.322 -1841 -4865 747 280
C7 -0.581 0.737 0.714 -0.589 0.785 0.796 -506 755 810 53
C8 -0.643 -0.648 0.416 -0.631 -0.562 0.413 -1066 2591 -4079 111
C9 -0.092 -1.597 1.170 -0.123 -1.556 1.241 968 3524 4657 223
C10 0.427 -1.308 2.533 0.432 -1.210 2.467 -135 5118 -6630 469
C11 0.817 -2.293 3.428 0.939 -2.279 3.390 17919 1262 -10656 1304
F12 1.255 -3.475 2.785 1.313 -3.379 2.730 -456 1090 562 24
F13 2.033 -1.898 4.196 1.994 -1.864 4.102 -1898 -539 -1291 89
F14 0.016 -2.494 4.125 0.000 -2.652 4.271 -15626 -5496 15267 1674
C15 0.538 0.042 2.808 0.487 0.121 2.869 -812 2554 2161 187
C16 -0.057 1.055 1.925 -0.018 1.107 2.031 1207 1239 2333 179
H17 -0.858 -2.717 -3.090 -0.845 -2.718 -3.145 -337 -227 -111 1
H18 -0.366 1.400 -4.340 -0.318 1.297 -4.353 1528 -1613 743 115
H19 1.289 0.664 -4.074 1.337 0.758 -4.088 3347 -80 -1720 89
H20 0.770 2.466 -2.641 0.852 2.544 -2.546 2469 6302 -1265 287
H21 1.072 1.019 -1.674 0.987 1.038 -1.617 9 870 -275 0
H22 -2.754 2.122 -0.193 -2.752 2.165 -0.260 483 516 -136 16
H23 -0.665 3.337 0.087 -0.701 3.394 0.111 1347 3011 1080 75
H24 -1.077 -0.712 -0.648 -1.045 -0.838 -0.549 678 -1249 1720 175
H25 -0.176 -2.540 0.997 -0.150 -2.591 0.934 -393 -5732 -1678 194
H26 0.890 0.474 3.857 0.931 0.381 3.818 -493 -1347 -2351 98
H27 -0.112 2.194 2.240 0.044 2.142 2.342 575 -2547 -257 98

Sum of the work: 6706 meV. Energy above the relaxed shape: 5933 meV

# CC(=O)N[C@@H](Br)Cc1ccccc1

atom x y z x0 y0 z0 Fx Fy Fz work
C1 0.800 3.414 -0.858 0.876 3.438 -0.849 4234 -2552 6016 157
C2 -0.177 2.912 0.123 -0.182 2.950 0.104 3528 -6001 -4237 -83
O3 -0.888 3.612 0.653 -0.922 3.694 0.711 -5040 4396 4403 394
N4 -0.241 1.462 0.232 -0.251 1.581 0.241 -6921 11202 10109 747
C5 -1.375 0.973 0.899 -1.321 0.969 0.926 1500 -46 1723 64
Br6 -2.886 0.762 -0.202 -2.885 0.710 -0.286 -1337 -171 -1066 49
C7 -0.982 -0.353 1.517 -0.931 -0.366 1.552 -166 1846 4498 62
C8 -0.276 -1.271 0.812 -0.238 -1.312 0.608 4896 -7771 -11079 1382
C9 -0.955 -2.259 -0.220 -0.963 -2.221 -0.164 -665 5081 6531 282
C10 -0.296 -3.024 -1.073 -0.315 -3.068 -1.054 -1700 -2783 -1628 62
C11 1.037 -3.142 -1.116 1.069 -3.020 -1.186 4449 3379 792 250
C12 1.896 -2.172 -0.474 1.803 -2.124 -0.416 -4291 93 1587 248
C13 1.205 -1.280 0.388 1.151 -1.279 0.476 -3163 964 2696 205
H14 1.212 4.278 -0.395 1.294 4.363 -0.467 441 858 -83 58
H15 1.590 2.659 -0.954 1.667 2.707 -1.004 54 329 -237 16
H16 0.419 3.582 -1.709 0.401 3.647 -1.807 -3045 1415 -6272 381
H17 0.148 1.003 -0.339 0.285 1.006 -0.388 6775 -8179 -9984 696
H18 -1.710 1.657 1.712 -1.706 1.668 1.659 518 -357 -869 22
H19 -1.884 -0.830 1.856 -1.826 -0.823 1.968 -338 -92 818 36
H20 -0.164 -0.259 2.347 -0.259 -0.127 2.380 -2083 1039 -295 163
H21 -1.995 -2.199 0.089 -2.039 -2.259 -0.068 -371 -853 -1310 137
H22 -0.884 -3.706 -1.682 -0.889 -3.767 -1.644 51 85 -70 -4
H23 1.640 -3.618 -1.811 1.572 -3.681 -1.876 73 -1938 -1450 106
H24 2.948 -2.128 -0.542 2.880 -2.089 -0.503 817 -107 -306 -36
H25 1.563 -0.492 1.028 1.725 -0.594 1.087 1785 157 -290 128

Sum of the work: 5520 meV. Energy above the relaxed shape: 5368 meV